Bond dissociation enthalpies (computed, gas phase, 298.15 K, ±0.02 eV)

**CC(=O)Nc1cccc(OC(C)=O)c1**

| bond | radicals formed | bond dissociation enthalpy (eV) |
| --- | --- | --- |
| C-C | [CH3] + CC(=O)Oc1cccc(N[C]=O)c1 | 3.818 |
| C-N | C[C]=O + CC(=O)Oc1cccc([NH])c1 | 3.607 |
| C-N | CC([NH])=O + CC(=O)Oc1c[c]ccc1 | 4.765 |
| C-O | CC(=O)Nc1c[c]ccc1 + CC([O])=O | 4.333 |
| C-O | CC(=O)Nc1cccc([O])c1 + C[C]=O | 3.299 |
| C-C | CC(=O)Nc1cccc(O[C]=O)c1 + [CH3] | 4.041 |
| C-H | [CH2]C(=O)Nc1cccc(OC(C)=O)c1 + [H] | 4.247 |
| N-H | CC(=O)[N]c1cccc(OC(C)=O)c1 + [H] | 4.185 |
| C-H | CC(=O)Nc1[c]ccc(OC(C)=O)c1 + [H] | 4.928 |
| C-H | CC(=O)Nc1c[c]cc(OC(C)=O)c1 + [H] | 4.902 |
| C-H | CC(=O)Nc1cc[c]c(OC(C)=O)c1 + [H] | 4.958 |
| C-H | [CH2]C(=O)Oc1cccc(NC(C)=O)c1 + [H] | 4.274 |
| C-H | CC(=O)Nc1[c]c(OC(C)=O)ccc1 + [H] | 4.908 |

**CC(=O)Nc1cccc(OC(F)(F)F)c1**

| bond | radicals formed | bond dissociation enthalpy (eV) |
| --- | --- | --- |
| C-C | [CH3] + O=[C]Nc1cccc(OC(F)(F)F)c1 | 3.832 |
| C-N | C[C]=O + [NH]c1cccc(OC(F)(F)F)c1 | 3.622 |
| C-N | CC([NH])=O + FC(F)(F)Oc1c[c]ccc1 | 4.768 |
| C-O | CC(=O)Nc1c[c]ccc1 + [O]C(F)(F)F | 4.775 |
| C-O | CC(=O)Nc1cccc([O])c1 + F[C](F)F | 3.527 |
| C-F | CC(=O)Nc1cccc(O[C](F)F)c1 + [F] | 5.496 |
| C-H | [CH2]C(=O)Nc1cccc(OC(F)(F)F)c1 + [H] | 4.259 |
| N-H | CC(=O)[N]c1cccc(OC(F)(F)F)c1 + [H] | 4.214 |
| C-H | CC(=O)Nc1[c]ccc(OC(F)(F)F)c1 + [H] | 4.945 |
| C-H | CC(=O)Nc1c[c]cc(OC(F)(F)F)c1 + [H] | 4.909 |
| C-H | CC(=O)Nc1cc[c]c(OC(F)(F)F)c1 + [H] | 4.973 |
| C-H | CC(=O)Nc1[c]c(OC(F)(F)F)ccc1 + [H] | 4.943 |

**CC(=O)Nc1cccc(S(C)(=O)=O)c1**

| bond | radicals formed | bond dissociation enthalpy (eV) |
| --- | --- | --- |
| C-C | [CH3] + CS(=O)(=O)c1cccc(N[C]=O)c1 | 3.844 |
| C-N | C[C]=O + CS(=O)(=O)c1cccc([NH])c1 | 3.658 |
| C-N | CC([NH])=O + CS(=O)(=O)c1c[c]ccc1 | 4.788 |
| C-S | CC(=O)Nc1c[c]ccc1 + C[S](=O)=O | 3.608 |
| C-S | CC(=O)Nc1cccc([S](=O)=O)c1 + [CH3] | 3.116 |
| C-H | [CH2]C(=O)Nc1cccc(S(C)(=O)=O)c1 + [H] | 4.277 |
| N-H | CC(=O)[N]c1cccc(S(C)(=O)=O)c1 + [H] | 4.241 |
| C-H | CC(=O)Nc1[c]ccc(S(C)(=O)=O)c1 + [H] | 4.922 |
| C-H | CC(=O)Nc1c[c]cc(S(C)(=O)=O)c1 + [H] | 4.902 |
| C-H | CC(=O)Nc1cc[c]c(S(C)(=O)=O)c1 + [H] | 4.988 |
| C-H | [CH2]S(=O)(=O)c1cccc(NC(C)=O)c1 + [H] | 4.523 |
| C-H | CC(=O)Nc1[c]c(S(C)(=O)=O)ccc1 + [H] | 4.954 |

**CC(=O)Nc1cccc(S)c1**

| bond | radicals formed | bond dissociation enthalpy (eV) |
| --- | --- | --- |
| C-C | [CH3] + O=[C]Nc1cccc(S)c1 | 3.821 |
| C-N | C[C]=O + [NH]c1cccc(S)c1 | 3.618 |
| C-N | CC([NH])=O + Sc1c[c]ccc1 | 4.767 |
| C-S | CC(=O)Nc1c[c]ccc1 + [SH] | 3.817 |
| C-H | [CH2]C(=O)Nc1cccc(S)c1 + [H] | 4.246 |
| N-H | CC(=O)[N]c1cccc(S)c1 + [H] | 4.196 |
| C-H | CC(=O)Nc1[c]ccc(S)c1 + [H] | 4.930 |
| C-H | CC(=O)Nc1c[c]cc(S)c1 + [H] | 4.895 |
| C-H | CC(=O)Nc1cc[c]c(S)c1 + [H] | 4.945 |
| S-H | CC(=O)Nc1cccc([S])c1 + [H] | 3.499 |
| C-H | CC(=O)Nc1[c]c(S)ccc1 + [H] | 4.900 |

**CC(=O)Nc1cccc([N+](=O)[O-])c1**

| bond | radicals formed | bond dissociation enthalpy (eV) |
| --- | --- | --- |
| C-C | [CH3] + O=[C]Nc1cccc([N+](=O)[O-])c1 | 3.852 |
| C-N | C[C]=O + [NH]c1cccc([N+](=O)[O-])c1 | 3.664 |
| C-N | CC([NH])=O + O=[N+]([O-])c1c[c]ccc1 | 4.790 |
| C-H | [CH2]C(=O)Nc1cccc([N+](=O)[O-])c1 + [H] | 4.252 |
| N-H | CC(=O)[N]c1cccc([N+](=O)[O-])c1 + [H] | 4.274 |
| C-H | CC(=O)Nc1[c]ccc([N+](=O)[O-])c1 + [H] | 4.930 |
| C-H | CC(=O)Nc1c[c]cc([N+](=O)[O-])c1 + [H] | 4.916 |
| C-H | CC(=O)Nc1cc[c]c([N+](=O)[O-])c1 + [H] | 5.042 |
| C-H | CC(=O)Nc1[c]c([N+](=O)[O-])ccc1 + [H] | 5.024 |
| C-N | CC(=O)Nc1c[c]ccc1 + O=[N+][O-] | 3.191 |

**CC(=O)Oc1cccc(C(C)=O)c1**

| bond | radicals formed | bond dissociation enthalpy (eV) |
| --- | --- | --- |
| C-C | [CH3] + CC(=O)c1cccc(O[C]=O)c1 | 4.059 |
| C-O | C[C]=O + CC(=O)c1cccc([O])c1 | 3.327 |
| C-O | CC([O])=O + CC(=O)c1c[c]ccc1 | 4.334 |
| C-C | CC(=O)Oc1c[c]ccc1 + C[C]=O | 4.249 |
| C-C | CC(=O)Oc1cccc([C]=O)c1 + [CH3] | 3.701 |
| C-H | [CH2]C(=O)Oc1cccc(C(C)=O)c1 + [H] | 4.271 |
| C-H | CC(=O)Oc1[c]ccc(C(C)=O)c1 + [H] | 4.935 |
| C-H | CC(=O)Oc1c[c]cc(C(C)=O)c1 + [H] | 4.900 |
| C-H | CC(=O)Oc1cc[c]c(C(C)=O)c1 + [H] | 4.882 |
| C-H | [CH2]C(=O)c1cccc(OC(C)=O)c1 + [H] | 4.188 |
| C-H | CC(=O)Oc1[c]c(C(C)=O)ccc1 + [H] | 4.870 |